Computed isomers (isolated molecules, 298.15 K)

C15H17F2N3OS (±0.014 eV)

isomer	relative enthalpy (eV)
O=C(N[C@H]1CSc2ncccc21)N[C@H]1CC[C@H]2C[C@]21C(F)F	0.000
O=C(N[C@H]1CSc2ncccc21)N[C@H]1CC[C@@H]2C[C@@]21C(F)F	0.050

C5H5ClN2O (±0.018 eV)

isomer	relative enthalpy (eV)
Cc1ncnc(Cl)c1O	0.000
CC(=O)n1nccc1Cl	0.655
OCc1ccc(Cl)nn1	1.352
COc1ccc(Cl)nn1	1.447

C3H2Cl2 (±0.011 eV)

isomer	relative enthalpy (eV)
C#CC(Cl)Cl	0.000
ClC#CCCl	0.074

C10H16O4S (±0.011 eV)

isomer	relative enthalpy (eV)
COC(=O)[C@H]1CC[C@H]2O[C@@]2(SC)C[C@H]1O	0.000
COC(=O)[C@H]1CC[C@@H]2O[C@]2(SC)C[C@H]1O	0.004
COC(=O)[C@H]1CC[C@H]2O[C@@]2(SC)C[C@@H]1O	0.069
COC(=O)[C@H]1CC[C@H]2O[C@]2(SC)C[C@@H]1O	0.825

C13H14O4 (±0.012 eV)

isomer	relative enthalpy (eV)
COc1ccc(/C(O)=C/C(=O)CC(C)=O)cc1	0.000
COc1ccc(/C(O)=C\C(=O)CC(C)=O)cc1	0.596

C6H10O3S (±0.02 eV)

isomer	relative enthalpy (eV)
C=C[C@H](S)OC(=O)COC	0.000
CC(=O)C[C@H]1O[C@H]1[S@](C)=O	0.827
C=CC[C@H]1O[C@@H]1S(C)(=O)=O	1.026
CS(=O)(=O)[C@H]1O[C@@H]1C1CC1	1.264

C14H14ClF3 (±0.012 eV)

isomer	relative enthalpy (eV)
C=C[C@@H](C[C@@H](C=C)C(F)(F)F)c1ccc(Cl)cc1	0.000
C=C[C@H](C[C@@H](C=C)C(F)(F)F)c1ccc(Cl)cc1	0.028

C13H18 (±0.02 eV)

isomer	relative enthalpy (eV)
CC(C)c1ccc2c(c1)CCCC2	0.000
C/C(=C/C(C)C)c1ccc(C)cc1	0.679
CC/C=C/c1cccc(C(C)C)c1	0.731
C=CCC[C@H](C)Cc1ccccc1	0.977
CC[C@H]1CC[C@@H]1Cc1ccccc1	1.058
CCCCc1cccc(C2CC2)c1	1.185
C#CC/C=C/C=C/C=C/C(C)(C)C	3.416
C#C[C@H](C=C)C[C@H](C=C)C1CCC1	4.277